Enthalpies of homolysis, calculated (gas phase, 298.15 K, some bonds left out, ±3 kJ/mol):

C=CC(=O)c1c(Cl)ccc(CC)c1SC

bond	radicals formed	enthalpy of homolysis (kJ/mol)
C-C	[CH]=C (vinyl radical) + CCc1ccc(Cl)c([C]=O)c1SC	401.5
C-C	C=C[C]=O + CCc1ccc(Cl)[c]c1SC	394.5
C-Cl	C=CC(=O)c1[c]ccc(CC)c1SC + [Cl] (chlorine atom)	403.9
C-C	C=CC(=O)c1c(SC)[c]ccc1Cl + [CH2]C (ethyl radical)	432.9
C-C	[CH2]c1ccc(Cl)c(C(=O)C=C)c1SC + [CH3] (methyl radical)	324.6
C-S	C=CC(=O)c1[c]c(CC)ccc1Cl + C[S]	365.0
C-S	C=CC(=O)c1c(Cl)ccc(CC)c1[S] + [CH3] (methyl radical)	287.0
C-H	[CH]=CC(=O)c1c(Cl)ccc(CC)c1SC + [H] (hydrogen atom)	466.5
C-H	C=[C]C(=O)c1c(Cl)ccc(CC)c1SC + [H] (hydrogen atom)	468.2
C-H	C=CC(=O)c1c(Cl)[c]cc(CC)c1SC + [H] (hydrogen atom)	478.0
C-H	C=CC(=O)c1c(Cl)c[c]c(CC)c1SC + [H] (hydrogen atom)	470.6
C-H	C=CC(=O)c1c(Cl)ccc([CH]C)c1SC + [H] (hydrogen atom)	365.5
C-H	[CH2]Cc1ccc(Cl)c(C(=O)C=C)c1SC + [H] (hydrogen atom)	427.0
C-H	[CH2]Sc1c(CC)ccc(Cl)c1C(=O)C=C + [H] (hydrogen atom)	401.8

C=CC(Br)Sc1n[nH]c(F)c1C(C)=O

bond	radicals formed	enthalpy of homolysis (kJ/mol)
C-C	[CH]=C (vinyl radical) + CC(=O)c1c(S[CH]Br)n[nH]c1F	404.5
C-Br	C=C[CH]Sc1n[nH]c(F)c1C(C)=O + [Br] (bromine atom)	214.2
C-S	C=C[CH]Br + CC(=O)c1c([S])n[nH]c1F	230.9
C-S	C=CC([S])Br + CC(=O)c1[c]n[nH]c1F	387.2
C-F	C=CC(Br)Sc1n[nH][c]c1C(C)=O + [F] (fluorine atom)	532.1
C-C	C=CC(Br)Sc1[c]c(F)[nH]n1 + C[C]=O (acetyl radical)	455.4
C-C	C=CC(Br)Sc1n[nH]c(F)c1[C]=O + [CH3] (methyl radical)	362.1
C-H	[CH]=CC(Br)Sc1n[nH]c(F)c1C(C)=O + [H] (hydrogen atom)	468.2
C-H	C=[C]C(Br)Sc1n[nH]c(F)c1C(C)=O + [H] (hydrogen atom)	454.7
C-H	C=C[C](Br)Sc1n[nH]c(F)c1C(C)=O + [H] (hydrogen atom)	357.2
N-H	C=CC(Br)SC1=N[N]C(F)=C1C(C)=O + [H] (hydrogen atom)	391.3
C-H	[CH2]C(=O)c1c(SC(Br)C=C)n[nH]c1F + [H] (hydrogen atom)	404.0

C=CC(C)(NC(C)=O)c1c(F)cc(Cl)c([N+](=O)[O-])c1S(N)(=O)=O

bond	radicals formed	enthalpy of homolysis (kJ/mol)
C-C	[CH]=C (vinyl radical) + C[C](NC(C)=O)c1c(F)cc(Cl)c([N+](=O)[O-])c1S(N)(=O)=O	330.7
C-C	C=C[C](NC(C)=O)c1c(F)cc(Cl)c([N+](=O)[O-])c1S(N)(=O)=O + [CH3] (methyl radical)	254.7
C-N	C=C[C](C)c1c(F)cc(Cl)c([N+](=O)[O-])c1S(N)(=O)=O + CC([NH])=O	300.4
C-N	C=CC(C)([NH])c1c(F)cc(Cl)c([N+](=O)[O-])c1S(N)(=O)=O + C[C]=O (acetyl radical)	377.5
C-C	C=CC(C)(N[C]=O)c1c(F)cc(Cl)c([N+](=O)[O-])c1S(N)(=O)=O + [CH3] (methyl radical)	374.1
C-C	C=C[C](C)NC(C)=O + NS(=O)(=O)c1[c]c(F)cc(Cl)c1[N+](=O)[O-]	327.1
C-F	C=CC(C)(NC(C)=O)c1[c]cc(Cl)c([N+](=O)[O-])c1S(N)(=O)=O + [F] (fluorine atom)	495.4
C-Cl	C=CC(C)(NC(C)=O)c1c(F)c[c]c([N+](=O)[O-])c1S(N)(=O)=O + [Cl] (chlorine atom)	396.8
C-S	C=CC(C)(NC(C)=O)c1[c]c([N+](=O)[O-])c(Cl)cc1F + N[S](=O)=O	306.3
N-S	C=CC(C)(NC(C)=O)c1c(F)cc(Cl)c([N+](=O)[O-])c1[S](=O)=O + [NH2] (amino radical)	324.7
C-H	[CH]=CC(C)(NC(C)=O)c1c(F)cc(Cl)c([N+](=O)[O-])c1S(N)(=O)=O + [H] (hydrogen atom)	467.0
C-H	C=[C]C(C)(NC(C)=O)c1c(F)cc(Cl)c([N+](=O)[O-])c1S(N)(=O)=O + [H] (hydrogen atom)	458.4
C-H	[CH2]C(C=C)(NC(C)=O)c1c(F)cc(Cl)c([N+](=O)[O-])c1S(N)(=O)=O + [H] (hydrogen atom)	428.3
C-H	[CH2]C(=O)NC(C)(C=C)c1c(F)cc(Cl)c([N+](=O)[O-])c1S(N)(=O)=O + [H] (hydrogen atom)	411.4
C-H	C=CC(C)(NC(C)=O)c1c(F)[c]c(Cl)c([N+](=O)[O-])c1S(N)(=O)=O + [H] (hydrogen atom)	491.8
N-H	C=CC(C)(NC(C)=O)c1c(F)cc(Cl)c([N+](=O)[O-])c1S([NH])(=O)=O + [H] (hydrogen atom)	462.1

C=CC(C)(c1nccc2nnc(N)nc12)C1CS1

bond	radicals formed	enthalpy of homolysis (kJ/mol)
C-C	[CH]=C (vinyl radical) + C[C](c1nccc2nnc(N)nc12)C1CS1	344.5
C-C	C=C[C](c1nccc2nnc(N)nc12)C1CS1 + [CH3] (methyl radical)	293.4
C-C	C=C[C](C)C1CS1 + Nc1nnc2ccn[c]c2n1	326.8
C-N	C=CC(C)(c1nccc2nn[c]nc12)C1CS1 + [NH2] (amino radical)	473.4
C-C	C=C[C](C)c1nccc2nnc(N)nc12 + [CH]1CS1	292.8
C-H	[CH]=CC(C)(c1nccc2nnc(N)nc12)C1CS1 + [H] (hydrogen atom)	466.3
C-H	C=[C]C(C)(c1nccc2nnc(N)nc12)C1CS1 + [H] (hydrogen atom)	453.3
C-H	[CH2]C(C=C)(c1nccc2nnc(N)nc12)C1CS1 + [H] (hydrogen atom)	429.3
C-H	C=CC(C)(c1n[c]cc2nnc(N)nc12)C1CS1 + [H] (hydrogen atom)	457.0
C-H	C=CC(C)(c1nc[c]c2nnc(N)nc12)C1CS1 + [H] (hydrogen atom)	481.7
N-H	C=CC(C)(c1nccc2nnc([NH])nc12)C1CS1 + [H] (hydrogen atom)	428.5
C-H	C=CC(C)([C]1CS1)c1nccc2nnc(N)nc12 + [H] (hydrogen atom)	419.0
C-H	C=CC(C)(c1nccc2nnc(N)nc12)C1[CH]S1 + [H] (hydrogen atom)	426.3

C=CC(C)C1Cc2cnccc2CS1

bond	radicals formed	enthalpy of homolysis (kJ/mol)
C-C	[CH]=C (vinyl radical) + C[CH]C1Cc2cnccc2CS1	407.8
C-C	C=C[CH]C1Cc2cnccc2CS1 + [CH3] (methyl radical)	312.6
C-C	C=C[CH]C + [CH]1Cc2cnccc2CS1	275.5
C-H	[CH]=CC(C)C1Cc2cnccc2CS1 + [H] (hydrogen atom)	463.6
C-H	C=[C]C(C)C1Cc2cnccc2CS1 + [H] (hydrogen atom)	452.8
C-H	C=C[C](C)C1Cc2cnccc2CS1 + [H] (hydrogen atom)	346.9
C-H	[CH2]C(C=C)C1Cc2cnccc2CS1 + [H] (hydrogen atom)	426.2
C-H	C=CC(C)[C]1Cc2cnccc2CS1 + [H] (hydrogen atom)	378.4
C-H	C=CC(C)C1[CH]c2cnccc2CS1 + [H] (hydrogen atom)	365.0
C-H	C=CC(C)C1Cc2[c]nccc2CS1 + [H] (hydrogen atom)	447.4
C-H	C=CC(C)C1Cc2cn[c]cc2CS1 + [H] (hydrogen atom)	449.1
C-H	C=CC(C)C1Cc2cnc[c]c2CS1 + [H] (hydrogen atom)	472.0
C-H	C=CC(C)C1Cc2cnccc2[CH]S1 + [H] (hydrogen atom)	335.5

C=CC(C)c1cccs1

bond	radicals formed	enthalpy of homolysis (kJ/mol)
C-C	[CH]=C (vinyl radical) + C[CH]c1cccs1	351.2
C-C	C=C[CH]c1cccs1 + [CH3] (methyl radical)	279.6
C-C	C=C[CH]C + [c]1cccs1	383.2
C-H	[CH]=CC(C)c1cccs1 + [H] (hydrogen atom)	463.9
C-H	C=[C]C(C)c1cccs1 + [H] (hydrogen atom)	452.8
C-H	C=C[C](C)c1cccs1 + [H] (hydrogen atom)	322.7
C-H	[CH2]C(C=C)c1cccs1 + [H] (hydrogen atom)	427.0
C-H	C=CC(C)c1[c]ccs1 + [H] (hydrogen atom)	482.3
C-H	C=CC(C)c1c[c]cs1 + [H] (hydrogen atom)	482.0
C-H	C=CC(C)c1cc[c]s1 + [H] (hydrogen atom)	491.3

C=CC(Cc1nccnn1)CC1CCCOC1

bond	radicals formed	enthalpy of homolysis (kJ/mol)
C-C	[CH]=C (vinyl radical) + [CH](Cc1nccnn1)CC1CCCOC1	416.7
C-C	C=C[CH]CC1CCCOC1 + [CH2]c1nccnn1	274.8
C-C	[CH2]C(C=C)CC1CCCOC1 + [c]1nccnn1	438.6
C-C	C=C[CH]Cc1nccnn1 + [CH2]C1CCCOC1	315.3
C-C	[CH2]C(C=C)Cc1nccnn1 + [CH]1CCCOC1	377.9
C-H	[CH]=CC(Cc1nccnn1)CC1CCCOC1 + [H] (hydrogen atom)	466.5
C-H	C=[C]C(Cc1nccnn1)CC1CCCOC1 + [H] (hydrogen atom)	453.2
C-H	C=C[C](Cc1nccnn1)CC1CCCOC1 + [H] (hydrogen atom)	355.9
C-H	C=CC([CH]c1nccnn1)CC1CCCOC1 + [H] (hydrogen atom)	375.3
C-H	C=CC(Cc1n[c]cnn1)CC1CCCOC1 + [H] (hydrogen atom)	438.6
C-H	C=CC(Cc1nc[c]nn1)CC1CCCOC1 + [H] (hydrogen atom)	456.3
C-H	C=CC([CH]C1CCCOC1)Cc1nccnn1 + [H] (hydrogen atom)	415.6
C-H	C=CC(C[C]1CCCOC1)Cc1nccnn1 + [H] (hydrogen atom)	414.1
C-H	C=CC(Cc1nccnn1)CC1[CH]CCOC1 + [H] (hydrogen atom)	414.9
C-H	C=CC(Cc1nccnn1)CC1C[CH]COC1 + [H] (hydrogen atom)	419.9
C-H	C=CC(Cc1nccnn1)CC1CC[CH]OC1 + [H] (hydrogen atom)	400.8
C-H	C=CC(Cc1nccnn1)CC1[CH]OCCC1 + [H] (hydrogen atom)	402.7